**Deprotonation enthalpies, calculated (isolated molecules, 298.15 K, machine-learned potential, ±0.6 kcal/mol)**

O=C1CCC(c2ccccc2)CC1Br

ion formed	atom	deprotonation enthalpy (kcal/mol)
O=C1CCC(c2ccccc2)C[C-]1Br	C	355.0
O=C1[CH-]CC(c2ccccc2)CC1Br	C	356.4

O=C1CCC(c2ccccc2)CC1C(F)(F)F

ion formed	atom	deprotonation enthalpy (kcal/mol)
O=C1CCC(c2ccccc2)C[C-]1C(F)(F)F	C	348.9
O=C1[CH-]CC(c2ccccc2)CC1C(F)(F)F	C	356.3

O=C1CCC(c2ccccc2)CC1Cl

ion formed	atom	deprotonation enthalpy (kcal/mol)
O=C1CCC(c2ccccc2)C[C-]1Cl	C	355.7
O=C1[CH-]CC(c2ccccc2)CC1Cl	C	357.4